Calculated conformers of OCC[C@H]1CCNC[C@@H]1COc1ccc(C#Cc2ccccc2)o1 (gas phase, atoms numbered as in the SMILES, hydrogens last, machine-learned potential, ±0.4 kJ/mol)

| conformer | shape | energy above the lowest (kJ/mol) |
| --- | --- | --- |
| 1 | H25-O1-C2-C3 -69°; O1-C2-C3-C4 170°; C2-C3-C4-C5 72°; C8-C9-C10-O11 -61°; C9-C10-O11-C12 -121°; C3 on C4 equatorial; C10 on C9 equatorial | 0.00 |
| 2 | H25-O1-C2-C3 -177°; O1-C2-C3-C4 -74°; C2-C3-C4-C5 -65°; C8-C9-C10-O11 -68°; C9-C10-O11-C12 179°; C3 on C4 equatorial; C10 on C9 equatorial | 1.41 |
| 3 | H25-O1-C2-C3 -179°; O1-C2-C3-C4 -179°; C2-C3-C4-C5 141°; C8-C9-C10-O11 -66°; C9-C10-O11-C12 -175°; C3 on C4 equatorial; C10 on C9 equatorial | 4.32 |
| 4 | H25-O1-C2-C3 -58°; O1-C2-C3-C4 -179°; C2-C3-C4-C5 -68°; C8-C9-C10-O11 -68°; C9-C10-O11-C12 179°; C3 on C4 equatorial; C10 on C9 equatorial | 9.05 |
| 5 | H25-O1-C2-C3 -168°; O1-C2-C3-C4 -45°; C2-C3-C4-C5 171°; C8-C9-C10-O11 58°; C9-C10-O11-C12 178°; C3 on C4 equatorial; C10 on C9 equatorial | 11.53 |